## Tautomeric equilibria, calculated (isolated molecules, 298.15 K, ±0.6 kcal/mol)

tautomer A: tautomer B | ΔH (A to B) (kcal/mol) | ΔG (A to B) (kcal/mol) | B at equilibrium (%)
- O=C(CCO)NC=C(O)O: O=C(O)CNC(=O)CCO | -20.3 | -21.3 | >99
- O=C(O)CN=C(O)CCO: O=C(O)CNC(=O)CCO | -13.2 | -13.8 | >99
- O=C(O)CNC(O)=CCO: O=C(O)CNC(=O)CCO | -24.7 | -25.0 | >99
- OCC=C(O)NC=C(O)O: O=C(O)CNC(=O)CCO | -45.2 | -45.5 | >99
- CC(=O)NCC(O)=Nc1cccc(C#N)c1: CC(=O)NCC(=O)Nc1cccc(C#N)c1 | -11.8 | -11.8 | >99
- CC(O)=NC=C(O)Nc1cccc(C#N)c1: CC(=O)NCC(=O)Nc1cccc(C#N)c1 | -31.8 | -31.8 | >99
- C=C(O)NCC(O)=Nc1cccc(C#N)c1: CC(=O)NCC(=O)Nc1cccc(C#N)c1 | -38.2 | -38.9 | >99
- CC(O)=NCC(=O)Nc1cccc(C#N)c1: CC(=O)NCC(=O)Nc1cccc(C#N)c1 | -12.6 | -12.1 | >99